**Conformers (computed, gas phase, atoms numbered as in the SMILES, hydrogens last, machine-learned potential, ±0.4 kJ/mol)**

CN(C)[C@]1(/N=C\c2c[nH]cn2)CC[C@@H]1Cl:

conformer: shape | energy above the lowest (kJ/mol)
1: C1-N2-C4-N5 -48°; N2-C4-N5-C6 -75°; N5-C6-C7-C8 25° | 0.0
2: C1-N2-C4-N5 164°; N2-C4-N5-C6 -64°; N5-C6-C7-C8 12° | 3.8
3: C1-N2-C4-N5 69°; N2-C4-N5-C6 179°; N5-C6-C7-C8 -178° | 9.2
4: C1-N2-C4-N5 -70°; N2-C4-N5-C6 -59°; N5-C6-C7-C8 170° | 9.9

CN(C)[C@]1(/N=C/c2nnno2)CNc2ncsc2C1:

1: C1-N2-C4-N5 -153°; N2-C4-N5-C6 19°; N5-C6-C7-N8 -179° | 0.0
2: C1-N2-C4-N5 -62°; N2-C4-N5-C6 157°; N5-C6-C7-N8 178° | 0.7
3: C1-N2-C4-N5 58°; N2-C4-N5-C6 -108°; N5-C6-C7-N8 -177° | 5.2
4: C1-N2-C4-N5 -62°; N2-C4-N5-C6 158°; N5-C6-C7-N8 0° | 7.9
5: C1-N2-C4-N5 -70°; N2-C4-N5-C6 -32°; N5-C6-C7-N8 178° | 11.8

CN(C)C1(/N=N/[C@H]2SCC[C@H]2S)CCCCC1:

1: C1-N2-C4-N5 -64°; N2-C4-N5-N6 -146°; N5-N6-C7-S8 111°; C10-C11-S12-H30 -81°; N2 on C4 axial; N5 on C4 equatorial | 0.0
2: C1-N2-C4-N5 63°; N2-C4-N5-N6 -133°; N5-N6-C7-S8 111°; C10-C11-S12-H30 -82°; N2 on C4 axial; N5 on C4 equatorial | 0.1
3: C1-N2-C4-N5 -62°; N2-C4-N5-N6 128°; N5-N6-C7-S8 107°; C10-C11-S12-H30 -83°; N2 on C4 axial; N5 on C4 equatorial | 0.8
4: C1-N2-C4-N5 -63°; N2-C4-N5-N6 -134°; N5-N6-C7-S8 26°; C10-C11-S12-H30 173°; N2 on C4 axial; N5 on C4 equatorial | 8.4
5: C1-N2-C4-N5 62°; N2-C4-N5-N6 -141°; N5-N6-C7-S8 113°; C10-C11-S12-H30 -78° | 22.9

CN(C)[C@]1(NC(=O)[C@H]2CCCCN2)Cc2cncnc21:

1: C1-N2-C4-N5 -62°; N2-C4-N5-C6 -89°; C4-N5-C6-O7 1°; N5-C6-C8-C9 -151°; C6 on C8 equatorial | 0.0
2: C1-N2-C4-N5 -67°; N2-C4-N5-C6 176°; C4-N5-C6-O7 9°; N5-C6-C8-C9 -147°; C6 on C8 equatorial | 5.7
3: C1-N2-C4-N5 -163°; N2-C4-N5-C6 178°; C4-N5-C6-O7 13°; N5-C6-C8-C9 -146°; C6 on C8 equatorial | 9.3
4: C1-N2-C4-N5 -67°; N2-C4-N5-C6 171°; C4-N5-C6-O7 0°; N5-C6-C8-C9 -155°; C6 on C8 equatorial | 13.3
5: C1-N2-C4-N5 -55°; N2-C4-N5-C6 -79°; C4-N5-C6-O7 -4°; N5-C6-C8-C9 -156°; C6 on C8 equatorial | 16.1

CN(C)[C@]1(NC(=O)[C@@H]2CCCCN2)Cc2cncnc21:

1: C1-N2-C4-N5 64°; N2-C4-N5-C6 -88°; C4-N5-C6-O7 -1°; N5-C6-C8-C9 151°; C6 on C8 equatorial | 0.0
2: C1-N2-C4-N5 -167°; N2-C4-N5-C6 -93°; C4-N5-C6-O7 -3°; N5-C6-C8-C9 -95°; C6 on C8 equatorial | 17.4
3: C1-N2-C4-N5 -162°; N2-C4-N5-C6 -179°; C4-N5-C6-O7 8°; N5-C6-C8-C9 -94°; C6 on C8 equatorial | 18.3
4: C1-N2-C4-N5 62°; N2-C4-N5-C6 174°; C4-N5-C6-O7 15°; N5-C6-C8-C9 139°; hydrogen bond N5-H···N13 2.07 Å | 19.0
5: C1-N2-C4-N5 71°; N2-C4-N5-C6 178°; C4-N5-C6-O7 14°; N5-C6-C8-C9 145°; hydrogen bond N5-H···N13 2.10 Å | 24.0

CN(C)[C@]1(NC(=O)c2[nH]c(NN)nc2CO)Cc2conc21:

1: C1-N2-C4-N5 63°; N2-C4-N5-C6 -90°; C4-N5-C6-O7 -1°; N5-C6-C8-N9 172°; N9-C10-N11-N12 -31°; hydrogen bond N5-H···O16 1.89 Å | 0.0
2: C1-N2-C4-N5 -72°; N2-C4-N5-C6 88°; C4-N5-C6-O7 -7°; N5-C6-C8-N9 -173°; N9-C10-N11-N12 -171°; hydrogen bond N5-H···O16 1.94 Å | 4.0
3: C1-N2-C4-N5 -179°; N2-C4-N5-C6 -79°; C4-N5-C6-O7 -3°; N5-C6-C8-N9 171°; N9-C10-N11-N12 -25°; hydrogen bond N5-H···O16 1.91 Å | 4.0
4: C1-N2-C4-N5 -177°; N2-C4-N5-C6 -90°; C4-N5-C6-O7 -155°; N5-C6-C8-N9 16°; N9-C10-N11-N12 -31°; hydrogen bond N9-H···N2 1.92 Å; hydrogen bond O16-H···N13 2.21 Å | 12.0